Enthalpies of homolysis, computed (isolated molecules, 298.15 K, some bonds left out, ±0.7 kcal/mol):

**CN(C)C1CCCC(Cc2ncco2)C1Cc1cnno1**

{"bond": "C-N", "radicals_formed": "C[N]C + [CH]1CCCC(Cc2ncco2)C1Cc1cnno1", "enthalpy_of_homolysis_kcal_per_mol": 77.5}
{"bond": "C-C", "radicals_formed": "CN(C)C1CCC[CH]C1Cc1cnno1 + [CH2]c1ncco1", "enthalpy_of_homolysis_kcal_per_mol": 76.3}
{"bond": "C-C", "radicals_formed": "[CH2]C1CCCC(N(C)C)C1Cc1cnno1 + [c]1ncco1", "enthalpy_of_homolysis_kcal_per_mol": 113.2}
{"bond": "C-C", "radicals_formed": "CN(C)C1[CH]C(Cc2ncco2)CCC1 + [CH2]c1cnno1", "enthalpy_of_homolysis_kcal_per_mol": 77.1}
{"bond": "C-H", "radicals_formed": "[CH2]N(C)C1CCCC(Cc2ncco2)C1Cc1cnno1 + [H]", "enthalpy_of_homolysis_kcal_per_mol": 91.8}
{"bond": "C-H", "radicals_formed": "CN(C)[C]1CCCC(Cc2ncco2)C1Cc1cnno1 + [H]", "enthalpy_of_homolysis_kcal_per_mol": 91.5}
{"bond": "C-H", "radicals_formed": "CN(C)C1[CH]CCC(Cc2ncco2)C1Cc1cnno1 + [H]", "enthalpy_of_homolysis_kcal_per_mol": 99.2}
{"bond": "C-H", "radicals_formed": "CN(C)C1C[CH]CC(Cc2ncco2)C1Cc1cnno1 + [H]", "enthalpy_of_homolysis_kcal_per_mol": 99.1}
{"bond": "C-H", "radicals_formed": "CN(C)C1CC[CH]C(Cc2ncco2)C1Cc1cnno1 + [H]", "enthalpy_of_homolysis_kcal_per_mol": 100.2}
{"bond": "C-H", "radicals_formed": "CN(C)C1CCC[C](Cc2ncco2)C1Cc1cnno1 + [H]", "enthalpy_of_homolysis_kcal_per_mol": 98.6}
{"bond": "C-H", "radicals_formed": "CN(C)C1CCCC([CH]c2ncco2)C1Cc1cnno1 + [H]", "enthalpy_of_homolysis_kcal_per_mol": 87.4}
{"bond": "C-H", "radicals_formed": "CN(C)C1CCCC(Cc2n[c]co2)C1Cc1cnno1 + [H]", "enthalpy_of_homolysis_kcal_per_mol": 119.5}
{"bond": "C-H", "radicals_formed": "CN(C)C1CCCC(Cc2nc[c]o2)C1Cc1cnno1 + [H]", "enthalpy_of_homolysis_kcal_per_mol": 121.8}
{"bond": "C-H", "radicals_formed": "CN(C)C1CCCC(Cc2ncco2)[C]1Cc1cnno1 + [H]", "enthalpy_of_homolysis_kcal_per_mol": 97.6}
{"bond": "C-H", "radicals_formed": "CN(C)C1CCCC(Cc2ncco2)C1[CH]c1cnno1 + [H]", "enthalpy_of_homolysis_kcal_per_mol": 89.5}
{"bond": "C-H", "radicals_formed": "CN(C)C1CCCC(Cc2ncco2)C1Cc1[c]nno1 + [H]", "enthalpy_of_homolysis_kcal_per_mol": 122.3}

**CN(C)C1CCCCC(Oc2cccnc2)C1**

{"bond": "C-N", "radicals_formed": "[CH3] + C[N]C1CCCCC(Oc2cccnc2)C1", "enthalpy_of_homolysis_kcal_per_mol": 77.4}
{"bond": "C-N", "radicals_formed": "C[N]C + [CH]1CCCCC(Oc2cccnc2)C1", "enthalpy_of_homolysis_kcal_per_mol": 74.6}
{"bond": "C-O", "radicals_formed": "CN(C)C1C[CH]CCCC1 + [O]c1cccnc1", "enthalpy_of_homolysis_kcal_per_mol": 66.6}
{"bond": "C-O", "radicals_formed": "CN(C)C1CCCCC([O])C1 + [c]1cccnc1", "enthalpy_of_homolysis_kcal_per_mol": 101.8}
{"bond": "C-H", "radicals_formed": "[CH2]N(C)C1CCCCC(Oc2cccnc2)C1 + [H]", "enthalpy_of_homolysis_kcal_per_mol": 91.8}
{"bond": "C-H", "radicals_formed": "CN(C)[C]1CCCCC(Oc2cccnc2)C1 + [H]", "enthalpy_of_homolysis_kcal_per_mol": 89.5}
{"bond": "C-H", "radicals_formed": "CN(C)C1[CH]CCCC(Oc2cccnc2)C1 + [H]", "enthalpy_of_homolysis_kcal_per_mol": 96.2}
{"bond": "C-H", "radicals_formed": "CN(C)C1C[CH]CCC(Oc2cccnc2)C1 + [H]", "enthalpy_of_homolysis_kcal_per_mol": 95.9}
{"bond": "C-H", "radicals_formed": "CN(C)C1CC[CH]CC(Oc2cccnc2)C1 + [H]", "enthalpy_of_homolysis_kcal_per_mol": 97.7}
{"bond": "C-H", "radicals_formed": "CN(C)C1CCC[CH]C(Oc2cccnc2)C1 + [H]", "enthalpy_of_homolysis_kcal_per_mol": 97.6}
{"bond": "C-H", "radicals_formed": "CN(C)C1CCCC[C](Oc2cccnc2)C1 + [H]", "enthalpy_of_homolysis_kcal_per_mol": 94.0}
{"bond": "C-H", "radicals_formed": "CN(C)C1CCCCC(Oc2[c]ccnc2)C1 + [H]", "enthalpy_of_homolysis_kcal_per_mol": 111.4}
{"bond": "C-H", "radicals_formed": "CN(C)C1CCCCC(Oc2c[c]cnc2)C1 + [H]", "enthalpy_of_homolysis_kcal_per_mol": 112.5}
{"bond": "C-H", "radicals_formed": "CN(C)C1CCCCC(Oc2cc[c]nc2)C1 + [H]", "enthalpy_of_homolysis_kcal_per_mol": 108.2}
{"bond": "C-H", "radicals_formed": "CN(C)C1CCCCC(Oc2[c]nccc2)C1 + [H]", "enthalpy_of_homolysis_kcal_per_mol": 104.6}
{"bond": "C-H", "radicals_formed": "CN(C)C1[CH]C(Oc2cccnc2)CCCC1 + [H]", "enthalpy_of_homolysis_kcal_per_mol": 96.5}